**Bonds broken and formed, calculated (gas phase, 298.15 K, bond dissociation enthalpies in kJ/mol, from a machine-learned potential, ±2 kJ/mol)**

COC(O)(Cc1cccs1)OC + methane (C) → COC(C)(O)OC + 2-methylthiophene (Cc1cccs1)
Broken: C-C in COC(O)(Cc1cccs1)OC 315.9, C-H in methane (C) 438.0
Formed: C-C in COC(C)(O)OC 378.0, C-H in 2-methylthiophene (Cc1cccs1) 364.0
ΔH = 753.9 - 742.0 = 11.9 kJ/mol

OCCC=NCB(O)O + chlorine (ClCl) → OCCl + OB(O)CN=CCCl
Broken: C-C in OCCC=NCB(O)O 321.6, Cl-Cl in chlorine (ClCl) 242.0
Formed: C-Cl in OCCl 348.1, C-Cl in OB(O)CN=CCCl 298.8
ΔH = 563.6 - 646.9 = -83.3 kJ/mol

O=[N+]([O-])c1cccc([N+](=O)[O-])n1 + methane (C) → Cc1ccc([N+](=O)[O-])nc1[N+](=O)[O-] + hydrogen ([H][H])
Broken: C-H in O=[N+]([O-])c1cccc([N+](=O)[O-])n1 487.2, C-H in methane (C) 438.0
Formed: C-C in Cc1ccc([N+](=O)[O-])nc1[N+](=O)[O-] 447.7, H-H in hydrogen ([H][H]) 435.4
ΔH = 925.2 - 883.1 = 42.1 kJ/mol

CNCC#N + hydrogen peroxide (OO) → water (O) + N#CCNCO
Broken: H-C in CNCC#N 396.0, O-O in hydrogen peroxide (OO) 209.5
Formed: H-O in water (O) 496.4, C-O in N#CCNCO 388.3
ΔH = 605.5 - 884.7 = -279.2 kJ/mol

FC1CCC(C2CC2)CC1 + hydrogen chloride (Cl) → FC1CCC(C2(Cl)CC2)CC1 + hydrogen ([H][H])
Broken: C-H in FC1CCC(C2CC2)CC1 445.7, Cl-H in hydrogen chloride (Cl) 431.1
Formed: C-Cl in FC1CCC(C2(Cl)CC2)CC1 382.5, H-H in hydrogen ([H][H]) 435.4
ΔH = 876.8 - 817.9 = 58.9 kJ/mol